Reaction thermochemistry, calculated (isolated molecules, 298.15 K, from a machine-learned potential, ±3 kJ/mol)

| reaction | type | heat of reaction (kJ/mol) | Gibbs energy of reaction (kJ/mol) |
| --- | --- | --- | --- |
| OC(O)c1ncnc(F)n1 = O=Cc1ncnc(F)n1 + O | reverse of the hydration of the carbonyl group | 46.8 | -1.1 |
| ON=Cc1ncnc(F)n1 + O = O=Cc1ncnc(F)n1 + NO | reverse of the oxime formation | 71.3 | 64.8 |
| COC(O)c1ncnc(F)n1 = O=Cc1ncnc(F)n1 + CO | reverse of the addition of methanol to the carbonyl group | 68.6 | 14.9 |
| O=Cc1nc(F)nc([N+](=O)[O-])n1 + O = O=Cc1ncnc(F)n1 + O[N+](=O)[O-] | reverse of the nitration of the aromatic ring with nitric acid | 81.6 | 76.4 |
| OCc1ncnc(F)n1 = O=Cc1ncnc(F)n1 + [H][H] | reverse of the hydrogenation of the C=O bond | 103.8 | 67.4 |
| O=C(O)c1ncnc(F)n1 + O = O=Cc1ncnc(F)n1 + OO | reverse of the oxidation of the C(=O)-H group with hydrogen peroxide | 359.9 | 352.5 |
| N#CC(O)c1ncnc(F)n1 = O=Cc1ncnc(F)n1 + C#N | reverse of the addition of hydrogen cyanide to the carbonyl group | 66.8 | 19.7 |
| COC(O)c1ncon1 = O=Cc1ncon1 + CO | reverse of the addition of methanol to the carbonyl group | 59.2 | 7.2 |
| ON=Cc1ncon1 + O = O=Cc1ncon1 + NO | reverse of the oxime formation | 67.2 | 61.1 |
| OC(O)c1ncon1 = O=Cc1ncon1 + O | reverse of the hydration of the carbonyl group | 38.2 | -8.5 |
| OCc1ncon1 = O=Cc1ncon1 + [H][H] | reverse of the hydrogenation of the C=O bond | 91.4 | 56.0 |
| O=Cc1noc(Cl)n1 + Cl = O=Cc1ncon1 + ClCl | reverse of the chlorination of the aromatic ring | 103.3 | 101.2 |
| O=C(O)c1ncon1 + O = O=Cc1ncon1 + OO | reverse of the oxidation of the C(=O)-H group with hydrogen peroxide | 356.6 | 351.2 |
| O=Cc1noc([N+](=O)[O-])n1 + O = O=Cc1ncon1 + O[N+](=O)[O-] | reverse of the nitration of the aromatic ring with nitric acid | 56.0 | 51.4 |
| CN=Cc1ncon1 + O = O=Cc1ncon1 + CN | reverse of the imine formation with methylamine | 30.0 | 25.9 |
| O=C(O)c1nnc(C(O)O)o1 = O=Cc1nnc(C(=O)O)o1 + O | reverse of the hydration of the carbonyl group | 35.9 | -10.9 |
| O=Cc1nnco1 + O=C=O = O=Cc1nnc(C(=O)O)o1 | reverse of the loss of carbon dioxide | 51.3 | 95.5 |
| O=C(O)c1nnc(CO)o1 = O=Cc1nnc(C(=O)O)o1 + [H][H] | reverse of the hydrogenation of the C=O bond | 93.2 | 58.7 |
| O=C(O)c1nnc(C=NO)o1 + O = O=Cc1nnc(C(=O)O)o1 + NO | reverse of the oxime formation | 66.7 | 60.9 |
| CN=Cc1nnc(C(=O)O)o1 + O = O=Cc1nnc(C(=O)O)o1 + CN | reverse of the imine formation with methylamine | 42.0 | 36.6 |
| O=C(O)c1nnc(C(=O)O)o1 + O = O=Cc1nnc(C(=O)O)o1 + OO | reverse of the oxidation of the C(=O)-H group with hydrogen peroxide | 352.6 | 344.8 |
| C=O + Cc1nnc(C(=O)O)o1 = O=Cc1nnc(C(=O)O)o1 + C | reverse of the exchange of groups with methane | -2.6 | 3.3 |
| N#CC(O)c1nnc(C(=O)O)o1 = O=Cc1nnc(C(=O)O)o1 + C#N | reverse of the addition of hydrogen cyanide to the carbonyl group | 48.4 | 3.6 |
| C=O + Cc1nnco1 = O=Cc1nnco1 + C | reverse of the exchange of groups with methane | -12.9 | -6.7 |
| O=Cc1nnc([N+](=O)[O-])o1 + O = O=Cc1nnco1 + O[N+](=O)[O-] | reverse of the nitration of the aromatic ring with nitric acid | 56.3 | 51.8 |
| COC(O)c1nnco1 = O=Cc1nnco1 + CO | reverse of the addition of methanol to the carbonyl group | 53.9 | 2.2 |
| O=Cc1nnc(Cl)o1 + Cl = O=Cc1nnco1 + ClCl | reverse of the chlorination of the aromatic ring | 100.5 | 98.5 |
| OCc1nnco1 = O=Cc1nnco1 + [H][H] | reverse of the hydrogenation of the C=O bond | 87.1 | 53.4 |
| ON=Cc1nnco1 + O = O=Cc1nnco1 + NO | reverse of the oxime formation | 66.5 | 60.5 |
| OC(O)c1nnco1 = O=Cc1nnco1 + O | reverse of the hydration of the carbonyl group | 31.9 | -14.1 |
| O=C(O)c1nnco1 + O = O=Cc1nnco1 + OO | reverse of the oxidation of the C(=O)-H group with hydrogen peroxide | 355.5 | 349.3 |